Bonds broken and formed (computed, gas phase, 298.15 K, bond dissociation enthalpies in kJ/mol, ±2 kJ/mol):

N#CN1C=CNC=C1 + hydrogen peroxide (OO) → ON1C=CNC=C1 + N#CO
Broken: N-C in N#CN1C=CNC=C1 312.7, O-O in hydrogen peroxide (OO) 209.5
Formed: N-O in ON1C=CNC=C1 120.2, C-O in N#CO 491.9
ΔH = 522.2 - 612.1 = -89.9 kJ/mol

CS(=O)Cc1cccs1 + bromine (BrBr) → 2-bromothiophene (Brc1cccs1) + CS(=O)CBr
Broken: C-C in CS(=O)Cc1cccs1 454.5, Br-Br in bromine (BrBr) 192.5
Formed: C-Br in 2-bromothiophene (Brc1cccs1) 350.0, C-Br in CS(=O)CBr 285.2
ΔH = 647.0 - 635.2 = 11.8 kJ/mol

CN=CCCl + bromine (BrBr) → ClCC=NCBr + hydrogen bromide (Br)
Broken: C-H in CN=CCCl 371.1, Br-Br in bromine (BrBr) 192.5
Formed: C-Br in ClCC=NCBr 238.1, H-Br in hydrogen bromide (Br) 364.7
ΔH = 563.6 - 602.8 = -39.2 kJ/mol